# Vibrations, calculated (isolated molecules, harmonic)

## C=C[C@H](CC)N/C=C\[Si](C)(C)C, C10H21NSi

Harmonic vibrations (cm^-1): 25, 40, 58, 74, 96, 120, 139, 152, 163, 172, 172, 202, 216, 220, 224, 259, 280, 293, 391, 422, 510, 542, 562, 609, 628, 674, 693, 695, 702, 720, 727, 768, 788, 791, 858, 861, 875, 882, 942, 951, 985, 1007, 1021, 1055, 1095, 1118, 1129, 1218, 1276, 1286, 1287, 1294, 1294, 1315, 1326, 1350, 1382, 1405, 1420, 1452, 1456, 1458, 1460, 1466, 1470, 1476, 1487, 1492, 1507, 1517, 1656, 1692, 3013, 3021, 3023, 3027, 3034, 3039, 3074, 3096, 3103, 3109, 3110, 3111, 3112, 3114, 3120, 3131, 3147, 3155, 3158, 3243, 3575
Zero-point energy: 181.4 kcal/mol
Entropy at 298.15 K (vibrations below 60 cm^-1 counted as 60): 550.5 J/(mol K)
Rotational constants (GHz): 1.255, 0.420, 0.393

## C=C[C@H](CC)N/C=C/c1ccc(OC)cc1, C14H19NO

Harmonic vibrations (cm^-1): 26, 33, 52, 70, 85, 98, 104, 138, 185, 191, 210, 250, 263, 288, 291, 343, 368, 401, 421, 424, 474, 482, 511, 526, 535, 635, 650, 689, 727, 781, 795, 804, 820, 849, 874, 904, 939, 944, 955, 966, 972, 987, 1013, 1029, 1060, 1085, 1119, 1127, 1145, 1182, 1183, 1195, 1203, 1213, 1251, 1283, 1286, 1309, 1317, 1329, 1334, 1346, 1355, 1366, 1386, 1417, 1450, 1461, 1480, 1488, 1503, 1506, 1514, 1518, 1524, 1553, 1620, 1662, 1691, 1705, 3015, 3017, 3032, 3043, 3082, 3083, 3115, 3130, 3134, 3142, 3154, 3165, 3172, 3179, 3187, 3202, 3215, 3233, 3596
Zero-point energy: 188.9 kcal/mol
Entropy at 298.15 K (vibrations below 60 cm^-1 counted as 60): 551.9 J/(mol K)
Rotational constants (GHz): 1.445, 0.179, 0.165

## C=C[C@H](CC)N/C=C\c1cccs1, C11H15NS

Harmonic vibrations (cm^-1): 22, 31, 73, 80, 102, 120, 184, 199, 220, 233, 293, 318, 384, 421, 447, 511, 538, 563, 590, 636, 657, 668, 691, 725, 737, 764, 804, 830, 869, 906, 912, 945, 947, 972, 1010, 1020, 1048, 1065, 1084, 1096, 1112, 1153, 1214, 1233, 1257, 1278, 1300, 1317, 1338, 1365, 1366, 1383, 1416, 1434, 1453, 1471, 1490, 1503, 1512, 1516, 1563, 1687, 1699, 3009, 3030, 3040, 3075, 3113, 3130, 3140, 3153, 3175, 3196, 3208, 3224, 3241, 3257, 3547
Zero-point energy: 147.7 kcal/mol
Entropy at 298.15 K (vibrations below 60 cm^-1 counted as 60): 490.9 J/(mol K)
Rotational constants (GHz): 1.272, 0.371, 0.340

## C=C[C@H](CCO)N/C=C/Cc1ccccc1, C14H19NO

Harmonic vibrations (cm^-1): 15, 22, 30, 55, 61, 76, 104, 157, 169, 202, 242, 263, 289, 300, 350, 373, 411, 443, 450, 494, 519, 567, 592, 604, 629, 692, 710, 755, 776, 811, 848, 860, 867, 890, 916, 935, 943, 956, 972, 988, 997, 1005, 1014, 1019, 1050, 1084, 1098, 1103, 1118, 1129, 1156, 1171, 1190, 1198, 1208, 1224, 1245, 1266, 1290, 1309, 1317, 1324, 1333, 1342, 1367, 1375, 1393, 1396, 1459, 1464, 1473, 1479, 1489, 1493, 1520, 1532, 1633, 1653, 1691, 1726, 2985, 3025, 3026, 3035, 3069, 3083, 3093, 3133, 3139, 3145, 3156, 3169, 3173, 3186, 3194, 3206, 3236, 3511, 3710
Zero-point energy: 190.0 kcal/mol
Entropy at 298.15 K (vibrations below 60 cm^-1 counted as 60): 546.4 J/(mol K)
Rotational constants (GHz): 0.966, 0.200, 0.170

## C=C[C@H](CCO)N/C=C/OC(F)(F)F, C8H12F3NO2

Harmonic vibrations (cm^-1): 20, 42, 53, 58, 71, 92, 137, 173, 200, 235, 272, 283, 312, 328, 355, 402, 446, 469, 498, 531, 565, 613, 634, 675, 682, 741, 771, 836, 896, 909, 941, 946, 954, 998, 1020, 1070, 1107, 1117, 1151, 1177, 1202, 1215, 1254, 1260, 1267, 1297, 1307, 1313, 1322, 1334, 1358, 1366, 1397, 1455, 1459, 1471, 1526, 1555, 1692, 1732, 2944, 3014, 3045, 3065, 3103, 3138, 3159, 3193, 3236, 3250, 3583, 3858
Zero-point energy: 127.4 kcal/mol
Entropy at 298.15 K (vibrations below 60 cm^-1 counted as 60): 519.3 J/(mol K)
Rotational constants (GHz): 1.315, 0.284, 0.250